## Computed conformers (isolated molecules, atoms numbered as in the SMILES, hydrogens last, from a machine-learned potential, ±0.1 kcal/mol)

### N[C@@]1(S(=O)(=O)[C@@H]2CCCC[C@@H]3NCN[C@H]32)CN[C@H]2OCCCC[C@@H]21

conformer  shape                                                                                                                    relative energy (kcal/mol)
1          H25-N1-C2-S3 63°; N1-C2-S3-O4 -175°; C2-S3-C6-C7 -131°                                                                   0.00
2          H25-N1-C2-S3 59°; N1-C2-S3-O4 -60°; C2-S3-C6-C7 -91°; hydrogen bond N14-H···O4 2.09 Å                                    0.05
3          H25-N1-C2-S3 -54°; N1-C2-S3-O4 -159°; C2-S3-C6-C7 83°; hydrogen bond N1-H···N14 2.15 Å; hydrogen bond N14-H···O5 2.05 Å  1.80
4          H25-N1-C2-S3 -58°; N1-C2-S3-O4 -61°; C2-S3-C6-C7 -85°; hydrogen bond N14-H···O4 2.19 Å                                   3.03
5          H25-N1-C2-S3 -47°; N1-C2-S3-O4 -172°; C2-S3-C6-C7 85°; hydrogen bond N1-H···N14 2.11 Å; hydrogen bond N14-H···O5 2.08 Å  3.12

### C=C(C)/N=C/C=C\P(C)C

conformer  shape                                                   relative energy (kcal/mol)
1          C1-C2-N4-C5 -179°; N4-C5-C6-C7 -180°; C6-C7-P8-C9 132°  0.00
2          C1-C2-N4-C5 53°; N4-C5-C6-C7 179°; C6-C7-P8-C9 131°     0.48
3          C1-C2-N4-C5 52°; N4-C5-C6-C7 -177°; C6-C7-P8-C9 90°     1.03
4          C1-C2-N4-C5 51°; N4-C5-C6-C7 -177°; C6-C7-P8-C9 82°     1.11

### C=C(C)/N=C\C=C\P(C)C

conformer  shape                                                 relative energy (kcal/mol)
1          C1-C2-N4-C5 -70°; N4-C5-C6-C7 179°; C6-C7-P8-C9 22°   0.00
2          C1-C2-N4-C5 -71°; N4-C5-C6-C7 178°; C6-C7-P8-C9 123°  0.00
3          C1-C2-N4-C5 71°; N4-C5-C6-C7 180°; C6-C7-P8-C9 125°   0.04
4          C1-C2-N4-C5 -68°; N4-C5-C6-C7 176°; C6-C7-P8-C9 123°  0.81
5          C1-C2-N4-C5 68°; N4-C5-C6-C7 -175°; C6-C7-P8-C9 179°  1.58